## Calculated enthalpies of isomers (isolated molecules, 298.15 K)

### C10H14O3 (±0.01 eV)

isomer	ΔH relative to the lowest isomer listed (eV)
CC(=O)[C@H](O)/C=C/C(=O)C1CCC1	0.000
CC(=O)[C@H](O)/C=C\C(=O)C1CCC1	0.010

### C5H5FN2O2S (±0.02 eV)

isomer	ΔH relative to the lowest isomer listed (eV)
CO[C@H](F)c1nsc(C=O)n1	0.000
CS(=O)(=O)c1cncc(F)n1	0.016
CS(=O)(=O)c1cc(F)cnn1	0.973

### C11H10O (±0.01 eV)

isomer	ΔH relative to the lowest isomer listed (eV)
C#C[C@H](c1ccccc1)[C@@H]1CO1	0.000
C#C[C@H](c1ccccc1)[C@H]1CO1	0.007

### C12H11N3O2S (±0.03 eV)

isomer	ΔH relative to the lowest isomer listed (eV)
N#CCNc1cccc2ccc(S(N)(=O)=O)cc12	0.000
OCCc1c(Sc2ncco2)ccc2[nH]cnc12	0.016
NS(=O)(=O)c1cccnc1/N=C/c1ccccc1	0.114
C#Cc1c(S(C)(=O)=O)cc2nnc(C)nc2c1C	2.490

### C12H12FN (±0.03 eV)

isomer	ΔH relative to the lowest isomer listed (eV)
CC(C)c1ccc2ccc(F)nc2c1	0.000
CC(C)c1ccc2cncc(F)c2c1	0.379
FCc1ccc(Cc2ccccc2)[nH]1	0.738
CN(C)c1cccc2ccc(F)cc12	0.786
C=CC[C@H](F)Cc1ccc(C#N)cc1	1.242
C=CC[C@H](C#N)Cc1ccc(F)cc1	1.363
N#CC[C@H]1CC[C@@H]1c1ccc(F)cc1	1.426
N[C@@H]1C=C[C@@H](c2ccc(F)cc2)C=C1	1.528
Nc1ccc(/C=C/C=C/C=C\F)cc1	1.768
C=CC/N=C/C=C/c1ccc(F)cc1	2.175
C=CC/C=C/C=N/c1ccc(F)cc1	2.180
Fc1ccc(/C=C/C=N/C2CC2)cc1	2.323

### C8H12N2O (±0.009 eV)

isomer	ΔH relative to the lowest isomer listed (eV)
C#C[C@H]1CCC[C@H](C(N)=O)N1	0.000
C#C[C@H]1CCC[C@@H](C(N)=O)N1	0.010

### C16H16N5O2P (±0.04 eV)

isomer	ΔH relative to the lowest isomer listed (eV)
CP(C)c1nnccc1Oc1cccc(COc2ncncn2)c1	0.000
CP(C)c1cc(CN)cnc1C(=O)Oc1ccc2nnncc2c1	0.266

### C3H12N2Si (±0.013 eV)

isomer	ΔH relative to the lowest isomer listed (eV)
CN(C)C[SiH2]N	0.000
CN(C)[SiH2]CN	0.288
NCC[C@H](N)[SiH3]	0.797